Calculated isomers (gas phase, 298.15 K)

C9H17Br (±1.9 kJ/mol):

| isomer | relative enthalpy (kJ/mol) |
| --- | --- |
| CC(C)[C@@H]1CCC[C@H](Br)C1 | 0.0 |
| C=C(C)[C@@H](Br)CC(C)(C)C | 68.7 |

C11H10F3N3O (±3 kJ/mol):

| isomer | relative enthalpy (kJ/mol) |
| --- | --- |
| N#C[C@@H](N)C(=O)NCc1ccc(C(F)(F)F)cc1 | 0.0 |
| CCc1cc2cncnc2c(COC(F)(F)F)n1 | 9.2 |
| C[C@@H](c1ccncn1)c1[nH]ccc1OC(F)(F)F | 32.8 |
| CNc1ccc(Cc2ncon2)c(C(F)(F)F)c1 | 121.7 |

C11H12O2S (±1 kJ/mol):

| isomer | relative enthalpy (kJ/mol) |
| --- | --- |
| C=C(C)/C=C/C(=O)OCc1cccs1 | 0.0 |
| C=C(C)/C=C\C(=O)OCc1cccs1 | 25.6 |